# Proton affinities of C=CC(OC=N)C(=O)OC (computed, isolated molecules, 298.15 K, ±2 kJ/mol)

ion formed: atom | proton affinity (kJ/mol)
C=CC(OC=[NH2+])C(=O)OC: N | 933.2
C=CC([OH+]C=N)C(=O)OC: O | 788.8